**Computed electron affinities of radicals (gas phase, 298.15 K, machine-learned potential, ±0.5 kcal/mol)**

radical: anion, electron affinity (kcal/mol)
[CH2]C(=O)C=CSCC=C: C=CCSC=CC([CH2-])=O, 48.3